Computed forces (eV/Å, ±0.009) and positions (Å), distorted molecules. Atoms in the order of the SMILES, hydrogens last

CC[C@@H]1C[C@@H]1/C=C/c1cccs1:

Energy above the relaxed shape: 6.396 eV

C1: force (2.931, -3.471, 3.946); at (0.941, 2.916, 0.591)
C2: force (5.872, 1.744, -2.046); at (-0.078, 2.292, 1.803)
C3: force (-8.519, -4.784, -0.559); at (-1.220, 2.228, 1.072)
C4: force (11.051, -1.129, -3.027); at (-2.391, 1.053, 1.852)
C5: force (-2.622, 0.276, 2.112); at (-1.557, 0.915, 0.378)
C6: force (4.490, 0.449, -0.201); at (-0.730, -0.280, 0.228)
C7: force (1.819, -1.344, 4.066); at (-0.486, -0.879, -1.008)
C8: force (-0.558, -0.477, -2.581); at (0.515, -1.966, -1.183)
C9: force (-0.372, 2.029, 5.890); at (0.678, -2.737, -2.478)
C10: force (3.655, -1.747, -4.081); at (1.613, -3.740, -2.209)
C11: force (2.148, -3.608, 1.294); at (2.395, -3.528, -1.085)
S12: force (-0.095, 0.194, -1.669); at (1.640, -2.468, 0.057)
H13: force (-0.664, 1.983, -0.746); at (0.551, 3.754, 0.144)
H14: force (-1.790, 1.036, -0.151); at (2.037, 2.956, 0.973)
H15: force (-0.750, -0.782, -1.152); at (1.148, 2.134, -0.095)
H16: force (-0.016, 0.231, -0.103); at (0.297, 1.344, 2.181)
H17: force (-0.092, 1.440, 2.090); at (-0.061, 3.038, 2.506)
H18: force (1.650, 0.702, 0.024); at (-2.059, 2.908, 0.843)
H19: force (-0.710, 0.808, 0.472); at (-1.822, 0.292, 2.408)
H20: force (-6.938, 1.063, 0.187); at (-3.324, 1.172, 1.942)
H21: force (-0.195, 0.320, -0.980); at (-2.307, 0.978, -0.372)
H22: force (-3.097, -0.161, -2.064); at (0.252, -0.367, 1.036)
H23: force (-1.576, 0.613, -1.841); at (-1.098, -0.763, -1.820)
H24: force (-0.393, -0.343, -1.086); at (0.040, -2.438, -3.259)
H25: force (-1.903, 2.299, 3.032); at (2.133, -4.501, -3.149)
H26: force (-3.327, 2.657, -0.828); at (3.383, -4.306, -0.770)

C=CC[C@@H]1C[C@H]1B(O)O:

Energy above the relaxed shape: 7.060 eV

C1: force (-1.244, -1.877, -0.716); at (-0.865, -3.149, 1.632)
C2: force (-0.618, 0.888, -1.601); at (-0.770, -2.379, 0.548)
C3: force (0.716, -4.010, -2.952); at (0.310, -1.275, 0.327)
C4: force (4.744, -3.230, 17.640); at (-0.302, 0.060, 0.057)
C5: force (-13.174, 3.530, -21.400); at (-0.614, 0.500, -1.026)
C6: force (10.292, 0.023, -0.855); at (0.481, 1.169, -0.699)
B7: force (1.909, -5.353, -2.962); at (0.740, 2.622, -0.189)
O8: force (-4.516, 5.474, 3.973); at (-0.363, 3.044, 0.235)
O9: force (4.506, 1.008, -1.601); at (1.916, 3.179, -0.296)
H10: force (1.622, 1.558, 0.469); at (-1.682, -3.976, 1.600)
H11: force (-0.353, 0.140, 0.096); at (-0.097, -3.169, 2.400)
H12: force (1.217, 0.464, 1.502); at (-1.531, -2.540, -0.307)
H13: force (-1.091, 0.775, 2.458); at (0.827, -1.599, -0.747)
H14: force (-0.629, 1.602, -0.303); at (1.097, -1.570, 1.072)
H15: force (0.083, -1.158, -2.030); at (-0.665, 0.559, 1.066)
H16: force (1.498, 1.470, 3.256); at (-0.848, -0.223, -2.153)
H17: force (1.537, -1.781, 2.052); at (-1.536, 1.239, -1.413)
H18: force (-3.467, 0.955, 1.803); at (1.725, 0.692, -1.312)
H19: force (-0.262, -1.516, -0.975); at (-0.324, 3.928, 0.711)
H20: force (-2.773, 1.036, 2.147); at (2.645, 2.742, -0.900)

C[Si](C)(C)/C=C\C=N\C#N:

Energy above the relaxed shape: 4.001 eV

C1: force (-1.639, 2.741, 0.363); at (0.730, -1.987, 2.017)
Si2: force (-2.239, -0.316, 3.222); at (0.050, -0.698, 0.793)
C3: force (-1.216, -1.240, -2.868); at (-1.212, -1.551, -0.192)
C4: force (-2.816, -4.678, -1.423); at (-0.737, 0.837, 1.763)
C5: force (6.682, -0.469, 1.717); at (1.300, -0.152, -0.300)
C6: force (2.111, -2.147, -0.921); at (1.433, 0.826, -1.205)
C7: force (6.969, 7.372, -9.590); at (0.258, 1.363, -1.572)
N8: force (1.131, -5.719, 4.072); at (0.428, 2.441, -2.612)
C9: force (2.765, -1.304, 1.503); at (-0.699, 2.892, -3.038)
N10: force (-5.069, 3.145, -2.314); at (-1.532, 3.531, -3.426)
H11: force (0.494, -2.754, -1.643); at (1.180, -2.752, 1.521)
H12: force (-0.102, -0.565, -0.163); at (-0.078, -2.244, 2.694)
H13: force (1.055, 1.163, 1.048); at (1.527, -1.690, 2.630)
H14: force (0.438, 0.326, 0.017); at (-2.058, -2.020, 0.342)
H15: force (0.581, -1.050, 0.896); at (-1.684, -0.806, -0.930)
H16: force (-0.660, 1.660, 1.234); at (-0.769, -2.412, -0.861)
H17: force (0.545, 0.402, -0.857); at (-1.457, 0.390, 2.511)
H18: force (0.129, 0.918, -0.093); at (-1.295, 1.448, 1.088)
H19: force (2.904, 2.386, 1.875); at (0.037, 1.148, 2.308)
H20: force (-2.900, 0.442, -1.589); at (2.427, -0.507, 0.165)
H21: force (-0.882, 0.314, 1.308); at (2.317, 0.950, -1.894)
H22: force (-8.283, -0.628, 4.209); at (-0.558, 1.385, -1.151)

C=C[C@@H](C)O/C=C\[Si](C)(C)C:

Energy above the relaxed shape: 0.448 eV

C1: force (-2.310, -1.182, -2.849); at (-2.521, -1.381, -1.006)
C2: force (0.502, 0.472, 0.721); at (-2.098, -1.017, -2.223)
C3: force (-0.238, -0.926, -1.367); at (-0.822, -0.221, -2.377)
C4: force (1.586, -0.256, -0.912); at (-1.120, 1.163, -2.928)
O5: force (0.588, -0.195, 0.925); at (-0.120, -0.104, -1.178)
C6: force (-0.777, 1.750, -0.448); at (0.591, -1.229, -0.761)
C7: force (-0.164, 0.494, 0.782); at (1.209, -1.226, 0.407)
Si8: force (0.485, -0.255, -0.805); at (1.116, 0.172, 1.681)
C9: force (0.198, 0.683, 1.037); at (1.905, 1.686, 0.938)
C10: force (0.291, 0.305, -0.208); at (2.074, -0.363, 3.193)
C11: force (-0.183, 0.880, 3.019); at (-0.651, 0.548, 2.067)
H12: force (1.305, 0.541, 1.897); at (-2.015, -1.246, -0.129)
H13: force (0.400, 0.256, 0.242); at (-3.467, -1.937, -0.972)
H14: force (0.062, -0.029, 0.414); at (-2.655, -1.209, -3.143)
H15: force (-0.240, 0.274, 0.074); at (-0.172, -0.769, -3.092)
H16: force (-0.807, 0.727, 0.981); at (-1.658, 1.715, -2.215)
H17: force (0.371, -0.076, 0.328); at (-1.708, 1.121, -3.857)
H18: force (-0.808, -0.301, -0.095); at (-0.147, 1.685, -3.096)
H19: force (0.033, -0.732, -0.525); at (0.613, -2.004, -1.484)
H20: force (0.443, -0.543, 0.274); at (1.736, -2.132, 0.599)
H21: force (0.350, -0.181, -0.065); at (2.944, 1.531, 0.685)
H22: force (-0.439, 0.105, -0.618); at (1.407, 2.005, 0.047)
H23: force (-0.054, -0.532, -0.311); at (1.885, 2.548, 1.642)
H24: force (-0.106, 0.061, 0.071); at (2.075, 0.413, 3.956)
H25: force (-0.271, -0.023, -0.080); at (3.128, -0.565, 2.961)
H26: force (-0.123, -0.380, 0.236); at (1.644, -1.255, 3.618)
H27: force (-0.399, 0.079, -0.642); at (-1.222, 0.875, 1.228)
H28: force (0.129, -1.592, -1.557); at (-0.695, 1.416, 2.872)
H29: force (0.175, 0.570, -0.518); at (-1.135, -0.321, 2.573)

O=C(O)CC=C=CCc1ccc(Cl)cc1:

Energy above the relaxed shape: 0.646 eV

O1: force (0.078, -0.437, 2.014); at (-1.382, 2.402, -0.543)
C2: force (2.321, 0.832, -3.471); at (-0.995, 2.188, 0.609)
O3: force (-1.522, -0.508, 1.343); at (-1.738, 1.949, 1.635)
C4: force (-1.272, 0.451, 0.185); at (0.521, 2.196, 0.958)
C5: force (1.115, -2.967, 2.766); at (1.335, 1.817, -0.244)
C6: force (-0.875, 1.198, -0.861); at (2.108, 0.722, -0.184)
C7: force (-1.205, 0.888, 0.299); at (2.726, -0.440, -0.259)
C8: force (0.400, -0.806, 1.997); at (1.968, -1.706, -0.608)
C9: force (-1.478, 0.957, -0.193); at (0.488, -1.570, -0.495)
C10: force (2.596, -1.449, 1.508); at (-0.292, -1.086, -1.593)
C11: force (-3.853, 1.172, 0.692); at (-1.588, -0.818, -1.461)
C12: force (-0.585, -0.053, -0.997); at (-2.192, -0.950, -0.172)
Cl13: force (0.651, -0.063, -0.227); at (-3.890, -0.514, 0.056)
C14: force (-1.086, 0.970, 0.065); at (-1.508, -1.457, 0.911)
C15: force (2.038, -0.885, -0.116); at (-0.177, -1.699, 0.731)
H16: force (0.031, 0.110, 0.026); at (-2.653, 1.846, 1.328)
H17: force (0.004, -0.085, -0.094); at (0.740, 3.219, 1.292)
H18: force (0.261, -0.167, -0.126); at (0.653, 1.554, 1.825)
H19: force (-0.050, 1.168, -2.075); at (1.209, 2.397, -1.077)
H20: force (0.788, -0.362, 0.030); at (3.743, -0.467, 0.047)
H21: force (0.322, -0.360, -1.608); at (2.251, -2.037, -1.561)
H22: force (-0.308, 0.762, -0.374); at (2.319, -2.532, 0.068)
H23: force (0.511, 0.308, -1.323); at (0.201, -1.007, -2.512)
H24: force (0.815, -0.504, 0.858); at (-2.225, -0.411, -2.288)
H25: force (0.205, -0.197, -0.400); at (-1.988, -1.498, 1.891)
H26: force (0.097, 0.026, 0.082); at (0.396, -2.053, 1.578)

C[Si](C)(C)O/C=C/C1CC1:

Energy above the relaxed shape: 0.308 eV

C1: force (-0.558, 0.780, 1.797); at (2.960, -1.832, 1.084)
Si2: force (-0.057, -1.076, 0.001); at (2.046, -0.288, 0.589)
C3: force (-0.196, 1.172, 0.053); at (2.634, 0.298, -1.065)
C4: force (1.225, -0.286, 0.089); at (2.182, 1.036, 1.859)
O5: force (0.909, -0.173, 0.012); at (0.456, -0.812, 0.474)
C6: force (-0.628, 1.298, 0.142); at (-0.556, 0.031, 0.222)
C7: force (-0.877, 1.123, 0.399); at (-1.669, -0.316, -0.416)
C8: force (0.644, -1.167, -0.021); at (-2.860, 0.599, -0.606)
C9: force (1.968, -1.733, -1.991); at (-4.256, 0.028, -0.506)
C10: force (-0.832, 1.212, 1.649); at (-3.653, 0.446, -1.884)
H11: force (0.163, 0.257, -0.856); at (2.616, -2.198, 2.086)
H12: force (0.481, 0.031, -0.105); at (4.014, -1.633, 1.187)
H13: force (-0.106, -0.968, -0.817); at (2.800, -2.591, 0.370)
H14: force (-0.384, -0.340, -0.027); at (3.658, 0.711, -1.033)
H15: force (0.301, -0.347, 0.002); at (1.976, 1.139, -1.366)
H16: force (0.110, -0.217, -0.156); at (2.549, -0.461, -1.830)
H17: force (-0.403, 0.920, -0.165); at (1.692, 1.917, 1.524)
H18: force (-0.298, -0.158, 0.431); at (1.767, 0.732, 2.802)
H19: force (-0.556, -0.062, -0.187); at (3.250, 1.277, 2.043)
H20: force (0.104, -0.362, -0.080); at (-0.460, 1.060, 0.603)
H21: force (-0.246, -0.929, -0.468); at (-1.743, -1.321, -0.734)
H22: force (0.182, 0.368, -0.071); at (-2.758, 1.581, -0.188)
H23: force (-1.339, 1.107, 0.815); at (-5.026, 0.607, -0.140)
H24: force (0.012, 0.699, 0.056); at (-4.342, -1.060, -0.365)
H25: force (0.154, -0.631, 0.077); at (-4.039, 1.373, -2.325)
H26: force (0.228, -0.518, -0.580); at (-3.372, -0.337, -2.534)